# Computed bonds broken and formed (gas phase, 298.15 K, bond dissociation enthalpies in kJ/mol, machine-learned potential, ±2 kJ/mol)

CC(=O)C(N)C(=O)NCCN + hydrogen bromide, Br → NCCNC(=O)C(N)Br + acetaldehyde, CC=O
Broken: C-C in CC(=O)C(N)C(=O)NCCN 287.4, Br-H in hydrogen bromide, Br 364.7
Formed: C-Br in NCCNC(=O)C(N)Br 239.6, C-H in acetaldehyde, CC=O 372.9
ΔH = 652.1 - 612.5 = 39.6 kJ/mol

CCCC(C)OOC + chlorine, ClCl → chloroethane, CCCl + COOC(C)CCl
Broken: C-C in CCCC(C)OOC 375.7, Cl-Cl in chlorine, ClCl 242.0
Formed: C-Cl in chloroethane, CCCl 354.2, C-Cl in COOC(C)CCl 358.8
ΔH = 617.7 - 713.0 = -95.3 kJ/mol